## Geometry (calculated, gas phase, Å, at the energy minimum)

18
C5H10O2S
C -0.270 -0.818 -1.323
S -1.409 0.472 -1.634
H -0.269 0.804 1.728
H 3.063 0.014 0.515
C 0.567 0.827 2.426
O 1.668 0.080 1.930
H 0.278 0.367 3.365
H -3.151 -1.107 -1.083
H 0.858 1.866 2.604
H -2.700 -1.194 -2.806
H 2.468 1.669 0.898
C 0.893 -0.622 -0.703
O 1.270 0.625 -0.300
H -3.674 0.158 -2.209
H -0.511 -1.804 -1.693
H 1.596 -1.426 -0.520
C 2.193 0.621 0.768
C -2.870 -0.531 -1.961
SMILES: COCO/C=C\SC

21
C8H10O2S
S -1.877 2.386 0.358
C 0.544 -3.441 -0.629
C -0.413 1.525 0.672
H 1.240 -2.187 -2.762
H 0.843 -3.944 0.284
C -0.509 3.094 2.397
O -0.230 -1.077 -2.023
H 0.742 -4.090 -1.485
C -0.612 -0.069 -1.193
C 0.064 0.424 -0.147
H -2.387 4.154 1.960
C 1.092 -1.551 -1.887
H -0.185 3.612 3.286
H 1.788 -0.712 -1.884
H 1.004 -0.014 0.157
H -1.582 0.311 -1.485
O 1.316 -2.254 -0.713
C -1.658 3.397 1.728
H 1.136 1.627 2.164
C 0.203 2.024 1.792
H -0.521 -3.214 -0.590
SMILES: COCO/C=C/c1cccs1

26
C11H12O3
C 1.157 -4.227 0.750
H -0.018 -4.577 -1.007
C 0.581 2.746 -0.751
C -0.367 2.716 0.273
C -0.061 -3.955 -0.109
H -0.950 -4.229 0.456
C -0.467 0.314 0.081
H 1.674 -3.327 1.128
C 0.701 -2.161 -1.381
C -1.681 3.916 1.827
O 1.528 -5.341 1.018
H 0.977 3.701 -1.064
H -1.629 1.443 1.472
C 0.484 0.323 -0.941
H -2.625 3.491 1.482
O -0.715 3.921 0.795
H -1.328 3.357 2.695
H 1.673 -0.708 -2.430
H -0.889 -0.622 0.411
H -1.830 4.954 2.102
H 1.730 1.606 -2.134
C 0.978 -0.874 -1.617
O -0.180 -2.585 -0.426
C -0.891 1.495 0.686
H 1.151 -2.947 -1.977
C 0.994 1.568 -1.342
SMILES: COc1ccc(/C=C\OCC=O)cc1

28
C11H14O3
H 3.859 3.838 -1.648
H -2.324 -1.341 -1.663
H 2.349 4.037 -0.731
H 0.502 -1.416 1.663
H -3.100 -2.069 0.449
C -0.638 -2.786 2.402
C -0.158 0.845 -0.101
H 3.469 2.711 -0.330
H -0.657 -0.548 -3.137
C -2.300 -1.338 0.385
C 0.833 0.907 -2.692
H -0.571 -3.483 3.236
O 2.444 2.498 -2.122
H 1.230 0.946 -3.697
C 1.410 1.717 -1.712
C -1.807 -1.850 2.615
O 0.584 -2.082 2.354
H 1.324 2.314 0.358
C -1.836 -0.913 -0.797
C 0.908 1.687 -0.415
C 3.056 3.313 -1.141
H -0.793 -3.364 1.485
H -2.750 -2.404 2.643
O -1.842 -0.870 1.581
C -0.738 0.015 -1.064
H -1.685 -1.293 3.541
C -0.221 0.076 -2.368
H -0.549 0.852 0.905
SMILES: COc1ccc(/C=C\OCCO)cc1

24
C10H11ClO2
H -1.973 4.133 -1.901
Cl -3.975 3.089 -1.275
C 0.157 0.669 0.782
H 0.570 -4.193 -0.538
C 0.538 -1.441 -0.366
H 0.987 0.762 2.763
H -2.360 2.720 -2.942
O -1.458 2.264 -1.220
C -0.375 2.025 0.889
H -1.443 3.734 0.249
C -2.302 3.097 -1.929
H 2.108 -3.579 -1.193
C 1.226 -1.935 0.739
H 2.106 -4.949 -0.062
C 0.859 0.148 1.881
H 0.403 -2.042 -1.251
C 0.011 -0.152 -0.338
C 1.386 -1.129 1.867
C 1.623 -4.012 -0.316
O 1.772 -3.177 0.815
C -1.099 2.734 0.018
H -0.521 0.212 -1.203
H -0.163 2.544 1.815
H 1.922 -1.524 2.717
SMILES: COc1ccc(/C=C\OCCl)cc1